**Calculated tautomers (isolated molecules, 298.15 K, ±2 kJ/mol)**

| tautomer A | tautomer B | ΔH (A to B) (kJ/mol) | ΔG (A to B) (kJ/mol) |
| --- | --- | --- | --- |
| C=C(O)OC(CC(F)(F)F)C1CC1 | CC(=O)OC(CC(F)(F)F)C1CC1 | -113.1 | -116.6 |
| C=C(C)C=C(O)OCOC(C)=O | C=C(C)CC(=O)OCOC(C)=O | -84.8 | -89.1 |
| C=C(C)C=C(O)OCOC(=C)O | C=C(C)CC(=O)OCOC(C)=O | -195.3 | -199.9 |
| C=C(C)CC(=O)OCOC(=C)O | C=C(C)CC(=O)OCOC(C)=O | -109.0 | -112.8 |
| COC(=O)C1=C(O)OC(N(C)C)C1 | COC(=O)C1CC(N(C)C)OC1=O | -32.0 | -34.3 |
| COC(O)=C1CC(N(C)C)OC1=O | COC(=O)C1CC(N(C)C)OC1=O | -39.5 | -42.2 |